Acidities of C=CCOC=CC(=O)O (calculated, gas phase, 298.15 K, machine-learned potential, ±2 kJ/mol):

| ion formed | atom | deprotonation enthalpy (kJ/mol) |
| --- | --- | --- |
| C=CCOC=CC(=O)[O-] | O | 1443.1 |